## Bond lengths and angles (calculated, gas phase, atoms numbered as in the SMILES, hydrogens last)

### C[Si](C)(C)/C=C/O

| bond | length (Å) |
| --- | --- |
| C1-Si2 | 1.869 |
| Si2-C3 | 1.868 |
| Si2-C4 | 1.869 |
| Si2-C5 | 1.853 |
| C5=C6 | 1.337 |
| C6-O7 | 1.360 |

| angle | value (degrees) |
| --- | --- |
| C1-Si2-C3 | 109.8 |
| C1-Si2-C4 | 108.8 |
| C1-Si2-C5 | 109.6 |
| C3-Si2-C4 | 109.8 |
| C3-Si2-C5 | 109.4 |
| C4-Si2-C5 | 109.5 |
| Si2-C5-C6 | 123.0 |
| C5-C6-O7 | 126.8 |

### O=[N+]([O-])c1ccc([C@@H]2C=C[C@H](C3CC3)C=C2)cc1

| bond | length (Å) |
| --- | --- |
| O1=N2 | 1.222 |
| N2-O3 | 1.223 |
| N2-C4 | 1.467 |
| C4:C5 | 1.388 |
| C5:C6 | 1.386 |
| C6:C7 | 1.397 |
| C7-C8 | 1.518 |
| C8-C9 | 1.503 |
| C9=C10 | 1.333 |
| C10-C11 | 1.499 |
| C11-C12 | 1.516 |
| C12-C13 | 1.500 |
| C13-C14 | 1.506 |
| C11-C15 | 1.499 |
| C15=C16 | 1.333 |
| C7:C17 | 1.393 |
| C17:C18 | 1.390 |
| C18:C4 | 1.384 |
| C16-C8 | 1.503 |
| C14-C12 | 1.500 |

| angle | value (degrees) |
| --- | --- |
| O1-N2-O3 | 124.7 |
| O1-N2-C4 | 117.7 |
| O3-N2-C4 | 117.6 |
| N2-C4-C5 | 118.9 |
| N2-C4-C18 | 118.9 |
| C5-C4-C18 | 122.2 |
| C4-C5-C6 | 118.4 |
| C5-C6-C7 | 120.9 |
| C6-C7-C8 | 119.8 |
| C6-C7-C17 | 119.1 |
| C8-C7-C17 | 121.1 |
| C7-C8-C9 | 110.4 |
| C7-C8-C16 | 110.5 |
| C9-C8-C16 | 111.9 |

### O=[N+]([O-])c1ccc([C@@H]2C=C[C@@H](C3CC3)C=C2)cc1

| bond | length (Å) |
| --- | --- |
| O1=N2 | 1.222 |
| N2-O3 | 1.223 |
| N2-C4 | 1.467 |
| C4:C5 | 1.384 |
| C5:C6 | 1.390 |
| C6:C7 | 1.393 |
| C7-C8 | 1.518 |
| C8-C9 | 1.504 |
| C9=C10 | 1.333 |
| C10-C11 | 1.499 |
| C11-C12 | 1.516 |
| C12-C13 | 1.501 |
| C13-C14 | 1.506 |
| C11-C15 | 1.499 |
| C15=C16 | 1.333 |
| C7:C17 | 1.397 |
| C17:C18 | 1.385 |
| C18:C4 | 1.388 |
| C16-C8 | 1.503 |
| C14-C12 | 1.501 |

| angle | value (degrees) |
| --- | --- |
| O1-N2-O3 | 124.7 |
| O1-N2-C4 | 117.6 |
| O3-N2-C4 | 117.7 |
| N2-C4-C5 | 118.9 |
| N2-C4-C18 | 118.9 |
| C5-C4-C18 | 122.3 |
| C4-C5-C6 | 118.4 |
| C5-C6-C7 | 120.9 |
| C6-C7-C8 | 121.2 |
| C6-C7-C17 | 119.1 |
| C8-C7-C17 | 119.7 |
| C7-C8-C9 | 110.1 |
| C7-C8-C16 | 110.8 |
| C9-C8-C16 | 111.9 |

### CC(=S)CS

| bond | length (Å) |
| --- | --- |
| C1-C2 | 1.497 |
| C2=S3 | 1.623 |
| C2-C4 | 1.502 |
| C4-S5 | 1.820 |

| angle | value (degrees) |
| --- | --- |
| C1-C2-S3 | 123.5 |
| C1-C2-C4 | 115.7 |
| S3-C2-C4 | 120.8 |
| C2-C4-S5 | 110.5 |

### C=C[C@H](S)S/C=C/CC(=O)O

| bond | length (Å) |
| --- | --- |
| C1=C2 | 1.332 |
| C2-C3 | 1.490 |
| C3-S4 | 1.812 |
| C3-S5 | 1.822 |
| S5-C6 | 1.754 |
| C6=C7 | 1.335 |
| C7-C8 | 1.494 |
| C8-C9 | 1.507 |
| C9=O10 | 1.201 |
| C9-O11 | 1.349 |

| angle | value (degrees) |
| --- | --- |
| C1-C2-C3 | 123.4 |
| C2-C3-S4 | 112.5 |
| C2-C3-S5 | 112.1 |
| S4-C3-S5 | 107.4 |
| C3-S5-C6 | 100.5 |
| S5-C6-C7 | 121.9 |
| C6-C7-C8 | 122.5 |
| C7-C8-C9 | 112.4 |
| C8-C9-O10 | 126.0 |
| C8-C9-O11 | 111.1 |
| O10-C9-O11 | 122.8 |

### CO[C@H]1C(=O)N[C@@H]1CN

| bond | length (Å) |
| --- | --- |
| C1-O2 | 1.420 |
| O2-C3 | 1.393 |
| C3-C4 | 1.553 |
| C4=O5 | 1.204 |
| C4-N6 | 1.364 |
| N6-C7 | 1.464 |
| C7-C8 | 1.509 |
| C8-N9 | 1.461 |
| C7-C3 | 1.542 |

| angle | value (degrees) |
| --- | --- |
| C1-O2-C3 | 111.6 |
| O2-C3-C4 | 116.9 |
| O2-C3-C7 | 113.6 |
| C4-C3-C7 | 85.7 |
| C3-C4-O5 | 135.9 |
| C3-C4-N6 | 90.6 |
| O5-C4-N6 | 133.5 |
| C4-N6-C7 | 96.1 |
| N6-C7-C8 | 114.5 |
| N6-C7-C3 | 87.4 |
| C8-C7-C3 | 117.8 |
| C7-C8-N9 | 109.1 |